## Enthalpies of isomers of C10H18O3S, computed (gas phase, 298.15 K, ±0.01 eV)

| isomer | ΔH relative to the lowest isomer listed (eV) |
| --- | --- |
| CS(=O)(=O)[C@@H]1C[C@]2(CO)CCCC[C@@H]12 | 0.441 |
| CS(=O)(=O)[C@@H]1C[C@@]2(CO)CCCC[C@H]12 | 0.633 |
| CS(=O)(=O)[C@@H]1C[C@]2(CO)CCCC[C@H]12 | 0.136 |
| CS(=O)(=O)[C@@H]1C[C@@]2(CO)CCCC[C@@H]12 | 0.000 |